# Computed bonds broken and formed (isolated molecules, 298.15 K, bond dissociation enthalpies in kJ/mol, ±2 kJ/mol)

CCC1CCC(=O)N1 + N → CCN + O=C1CCCN1
Broken: C-C in CCC1CCC(=O)N1 350.3, N-H in N 448.6
Formed: C-N in CCN 356.1, C-H in O=C1CCCN1 389.0
ΔH = 798.9 - 745.1 = 53.8 kJ/mol